Distorted molecules: calculated positions (pm) and forces (nN, ±0.014); atoms in the order of the SMILES, hydrogens last

# C=C(/C=C/c1ccccc1)[S@@](C)=O

Energy above the relaxed shape: 779 zJ

25
positions, forces
C -278.2 166.3 176.3 3.132 2.406 -2.513
C -162.6 148.4 107.0 -0.630 5.710 2.325
C -90.8 35.9 67.4 -25.081 -4.491 8.651
C 17.2 14.1 28.6 23.759 -7.383 -8.025
C 89.0 -121.3 -13.9 -2.026 6.805 2.269
C 8.8 -233.8 -23.8 17.084 -4.692 -3.926
C 77.9 -353.9 -74.0 -1.979 4.959 2.197
C 215.9 -354.8 -99.1 -2.510 -1.155 0.739
C 281.1 -236.7 -76.3 6.827 4.523 0.106
C 226.4 -103.3 -35.9 -5.655 -16.136 -2.904
S -60.9 300.4 86.7 -6.709 5.803 2.738
C -89.1 324.7 -90.7 0.012 -5.448 -0.006
O -161.4 416.8 152.0 5.037 -4.662 -2.709
H -340.7 88.6 197.9 -2.148 -3.636 0.802
H -317.0 265.3 199.6 1.017 -0.066 -0.093
H -162.9 -58.0 92.4 2.334 2.581 -1.612
H 94.8 85.8 30.9 0.816 2.143 -0.631
H -82.3 -213.4 -19.9 -12.664 0.815 0.929
H 14.9 -435.1 -82.8 -1.321 -3.174 -0.766
H 268.0 -450.3 -127.8 -0.885 2.218 0.447
H 396.6 -248.3 -91.8 -3.385 1.096 0.494
H 278.6 -23.7 -17.2 4.569 6.856 1.293
H -30.3 406.8 -120.4 0.685 1.654 -0.652
H -46.0 225.4 -139.0 -1.710 3.292 0.988
H -198.9 336.0 -102.9 1.430 -0.020 -0.140

# CN(C[N+](=O)[O-])C(=O)COC(F)(F)F

Energy above the relaxed shape: 47 zJ

21
positions, forces
C -68.9 -139.1 69.6 -1.603 1.895 -0.313
N -21.3 -60.0 -43.3 -0.509 1.570 2.766
C -33.9 -117.5 -168.0 0.161 2.025 -2.392
N -175.6 -110.0 -222.9 -0.228 -1.309 -2.199
O -194.3 -165.6 -331.6 0.668 0.565 1.246
O -260.1 -53.8 -158.7 -0.925 0.885 1.067
C -11.3 79.1 -39.8 0.631 -1.032 -3.721
O -0.6 138.7 -147.6 -0.374 -0.129 2.926
C -8.3 149.3 94.2 1.510 -0.484 -0.959
O 87.7 92.6 185.8 -2.048 0.017 -0.319
C 213.3 129.0 166.2 2.464 1.377 2.226
F 262.5 96.4 48.6 -0.119 -0.178 -0.826
F 286.5 69.2 260.9 -0.395 -0.024 -0.618
F 234.8 262.5 182.4 -0.775 -1.103 -0.539
H -38.2 -95.1 160.9 0.789 0.612 1.224
H -178.5 -144.2 74.8 0.360 -0.262 -0.601
H -25.7 -234.4 63.5 0.690 -2.227 -0.120
H -12.7 -220.2 -166.9 0.688 -2.083 -0.101
H 24.7 -60.7 -241.5 -0.238 -0.761 0.319
H 16.0 251.5 75.2 0.272 1.045 -0.230
H -105.2 145.7 137.5 -1.017 -0.401 1.160

# C=C(C)/C=C\[C@@H](C=O)[C@H]1CO1

Energy above the relaxed shape: 1547 zJ

23
positions, forces
C 226.4 6.7 -71.4 -23.555 -2.922 -3.260
C 142.5 106.1 -33.2 0.606 6.102 -4.234
C 201.2 241.0 -22.7 3.861 7.879 7.329
C -3.0 137.2 -48.2 -4.829 -3.984 -0.856
C -101.6 47.4 0.5 -0.260 7.680 -3.770
C -70.9 -65.5 89.9 1.828 -0.039 -5.513
C -160.0 -54.3 205.4 2.400 6.260 1.176
O -238.7 -135.0 237.1 -2.711 -2.383 1.748
C -78.0 -196.7 8.6 -5.088 -4.449 7.563
C -163.6 -243.8 -115.6 22.569 54.570 2.718
O -25.0 -213.5 -110.8 4.887 -3.270 -3.089
H 152.0 -81.2 -95.2 4.206 1.322 0.252
H 312.5 2.3 -44.5 16.488 -0.820 3.837
H 159.1 298.9 70.4 0.571 -2.554 -0.593
H 312.0 246.9 8.8 -2.202 -0.682 -1.595
H 180.0 343.9 -71.7 0.150 -3.937 -2.028
H -42.0 234.3 -109.7 2.190 -4.086 2.530
H -206.5 84.6 -24.4 1.914 -1.590 1.084
H 34.8 -35.1 101.2 -0.236 -1.767 1.925
H -149.9 61.5 253.7 -0.628 -4.279 -1.029
H -70.9 -287.5 99.0 0.293 3.099 -4.596
H -199.6 -142.8 -190.2 0.005 -5.401 4.038
H -200.7 -310.0 -120.5 -22.458 -44.751 -3.634

# FC(F)(F)OC=C=CCS

Energy above the relaxed shape: 1583 zJ

15
positions, forces
F 103.8 295.1 189.0 -3.333 -2.671 1.861
C 44.5 162.8 138.5 7.639 12.715 -0.687
F 105.6 187.2 20.2 -1.162 -5.073 -1.813
F 104.3 80.4 214.0 -0.136 -3.695 0.165
O -82.0 176.8 137.6 -3.444 -0.532 0.839
C -163.4 85.4 71.6 26.402 -11.880 -6.839
C -77.2 -50.3 11.5 -21.925 50.975 29.750
C -54.3 -138.6 -43.3 14.249 -40.021 -15.669
C 7.4 -143.9 -174.3 -2.340 4.474 3.530
S 169.2 -159.3 -187.5 8.827 -1.955 -0.834
H -250.8 100.3 84.8 -17.815 1.807 2.185
H -30.6 -219.0 44.0 -0.637 0.431 -3.627
H -39.0 -222.2 -205.9 -3.434 -7.836 -5.653
H -29.8 -57.7 -214.2 -1.534 3.327 -3.119
H 226.5 -57.0 -119.5 -1.361 -0.067 -0.088

# CN(C)c1cccc(C(C)(C)C)c1

Energy above the relaxed shape: 91 zJ

32
positions, forces
C 317.7 29.6 64.6 2.788 1.699 -2.088
N 271.1 -82.5 -13.8 2.881 -1.051 1.197
C 354.5 -206.0 0.7 -1.616 2.607 -1.977
C 137.1 -96.9 -23.9 -5.445 -0.972 -1.020
C 73.3 -221.5 -63.1 6.646 2.562 1.522
C -58.6 -232.6 -78.1 -3.238 -1.955 -1.205
C -142.9 -126.6 -61.9 -1.751 3.008 1.055
C -90.6 -1.9 -20.0 0.234 0.049 -0.306
C -185.2 116.1 4.4 0.220 1.102 -1.095
C -111.5 246.5 45.4 -0.535 -1.214 1.054
C -262.6 148.6 -126.8 -1.204 -2.248 2.338
C -283.8 79.0 113.6 1.413 2.571 2.914
C 47.6 13.0 -1.7 -0.075 -3.916 -0.960
H 283.5 37.2 165.9 -0.707 -0.527 1.117
H 429.7 29.2 65.2 -1.538 -0.258 0.139
H 292.8 124.8 14.3 -0.085 -0.673 0.321
H 321.9 -262.5 83.8 -0.395 -1.278 1.609
H 456.6 -175.4 11.4 0.697 0.137 0.140
H 344.3 -263.3 -90.6 0.150 -0.362 -0.084
H 142.5 -302.5 -76.7 -0.459 -0.801 -0.252
H -102.1 -327.5 -107.7 0.272 -0.003 0.072
H -252.0 -136.0 -74.8 1.214 -0.162 0.042
H -185.6 327.4 60.8 0.716 -0.695 -0.152
H -57.5 228.0 140.7 -0.386 0.551 -0.802
H -40.6 275.2 -31.4 0.138 0.289 -0.071
H -197.5 171.2 -205.6 1.700 0.780 -1.734
H -319.6 59.8 -157.8 0.010 0.479 0.089
H -331.7 229.9 -110.1 -0.301 0.434 0.043
H -231.3 59.5 211.2 -0.434 -0.130 -1.532
H -341.8 -4.8 89.1 -1.374 -1.764 -0.501
H -348.2 165.6 137.7 0.000 -0.623 -0.590
H 90.6 102.3 29.2 0.470 2.365 0.722

# CC(C)(C)c1cc(Cc2ccccc2)[nH]n1

Energy above the relaxed shape: 373 zJ

34
positions, forces
C -329.0 -63.8 -186.1 0.803 2.559 -2.009
C -310.9 -66.8 -36.3 3.594 -2.133 0.496
C -349.8 -205.4 17.1 5.305 1.380 3.806
C -389.6 32.2 31.0 -5.155 8.776 0.297
C -162.5 -38.4 -1.5 0.148 -0.572 0.062
C -102.1 54.8 92.6 1.586 -2.432 -3.496
C 38.2 34.0 76.9 -4.710 -0.199 0.456
C 153.9 101.8 150.4 -3.351 -0.607 1.176
C 271.9 83.3 65.1 5.879 -4.307 4.539
C 309.3 163.7 -34.8 -7.778 5.300 -1.113
C 417.4 145.5 -110.8 5.685 1.226 -5.297
C 507.6 46.0 -81.4 1.740 0.291 0.304
C 482.0 -31.5 33.1 6.593 -0.737 -5.927
C 374.5 -18.8 101.4 -10.059 4.521 1.980
N 47.3 -66.2 -16.2 -0.431 1.479 1.730
N -71.7 -114.9 -64.6 1.356 2.077 1.947
H -437.4 -82.1 -209.1 1.762 -0.124 -0.212
H -299.9 43.1 -227.9 -1.019 -3.328 1.228
H -256.1 -136.6 -230.0 -1.689 0.821 0.073
H -284.3 -282.4 -22.0 -0.293 -0.275 -0.427
H -449.0 -220.1 -0.6 -4.386 -1.238 -0.960
H -332.6 -204.6 130.5 -0.543 -0.139 -2.335
H -503.8 31.4 10.3 2.757 -0.952 0.570
H -376.8 47.4 140.1 0.077 -1.023 -0.928
H -365.6 140.7 -12.9 -0.338 -3.250 1.289
H -154.7 133.8 139.8 -0.082 0.608 0.932
H 123.5 210.6 158.0 0.832 -1.887 0.211
H 159.2 54.6 257.7 0.436 1.576 -3.280
H 230.6 245.1 -60.6 2.604 -1.820 0.381
H 444.7 214.2 -197.2 -1.162 -1.365 1.990
H 606.0 36.2 -132.9 -1.848 0.064 0.404
H 551.4 -107.4 54.6 1.342 -1.273 0.828
H 355.1 -79.2 183.2 -0.624 -1.730 2.474
H 135.2 -107.8 -32.3 0.973 -1.292 -1.199

# FC\C=C/C=C/C=C/[C@@H]1CO1

Energy above the relaxed shape: 1878 zJ

22
positions, forces
F 115.9 -355.7 371.9 0.363 1.284 1.897
C 13.3 -337.7 284.2 10.828 -7.956 -9.904
C -74.5 -241.0 296.0 -12.270 20.404 6.051
C -109.0 -109.5 232.7 10.200 -13.053 -6.528
C -49.8 -82.5 92.5 6.801 -13.664 7.388
C -63.2 19.9 24.3 1.816 3.193 -7.888
C -5.7 60.5 -94.5 9.050 -2.371 -9.491
C -6.9 167.6 -182.0 -10.895 0.218 12.562
C 52.9 200.3 -302.6 -11.675 18.861 6.732
C 86.1 366.3 -332.4 3.720 -29.209 -2.583
O -19.5 251.0 -397.7 -1.591 4.712 -3.282
H -42.7 -425.2 287.9 -1.005 -3.513 -0.485
H 82.0 -337.2 163.0 -3.835 0.037 5.335
H -129.4 -227.6 405.6 2.308 -1.761 -3.936
H -159.6 -33.8 268.3 -4.996 4.991 3.863
H 49.1 -150.1 53.9 -5.083 1.651 1.853
H -110.5 89.8 62.9 -8.513 10.138 5.661
H 72.0 -12.2 -136.3 -1.229 0.267 1.387
H -101.2 225.5 -132.1 3.441 0.261 -3.329
H 112.5 141.7 -321.7 18.567 -16.385 -6.834
H 36.3 421.9 -295.4 -17.185 20.134 13.379
H 145.6 366.8 -400.5 11.186 1.761 -11.847